# Bonds broken and formed (computed, gas phase, 298.15 K, bond dissociation enthalpies in kcal/mol, machine-learned potential, ±0.5 kcal/mol)

C=CC(OC)S(C)=O + [H][H] -> C=C + COCS(C)=O
Broken: C-C in C=CC(OC)S(C)=O 97.9, H-H in [H][H] 104.1
Formed: C-H in C=C 110.5, C-H in COCS(C)=O 95.4
ΔH = 202.0 - 205.9 = -3.9 kcal/mol

C=CC(c1ccc(F)cc1)S(C)=O + ClCl -> Cl + C=CC(c1ccc(F)cc1)S(=O)CCl
Broken: H-C in C=CC(c1ccc(F)cc1)S(C)=O 101.3, Cl-Cl in ClCl 57.8
Formed: H-Cl in Cl 103.0, C-Cl in C=CC(c1ccc(F)cc1)S(=O)CCl 81.5
ΔH = 159.1 - 184.5 = -25.4 kcal/mol